Bond lengths and angles of FC(F)(F)O[C@H]1CCCCN(C(F)(F)F)C1 (calculated, isolated molecules, atoms numbered as in the SMILES, hydrogens last)

| bond | length (Å) |
| --- | --- |
| F1-C2 | 1.340 |
| C2-F3 | 1.340 |
| C2-F4 | 1.321 |
| C2-O5 | 1.334 |
| O5-C6 | 1.451 |
| C6-C7 | 1.516 |
| C7-C8 | 1.528 |
| C8-C9 | 1.530 |
| C9-C10 | 1.525 |
| C10-N11 | 1.464 |
| N11-C12 | 1.395 |
| C12-F13 | 1.334 |
| C12-F14 | 1.356 |
| C12-F15 | 1.332 |
| N11-C16 | 1.461 |
| C16-C6 | 1.522 |

| angle | value (degrees) |
| --- | --- |
| F1-C2-F3 | 106.3 |
| F1-C2-F4 | 108.2 |
| F1-C2-O5 | 112.5 |
| F3-C2-F4 | 108.3 |
| F3-C2-O5 | 112.8 |
| F4-C2-O5 | 108.6 |
| C2-O5-C6 | 115.6 |
| O5-C6-C7 | 106.0 |
| O5-C6-C16 | 107.7 |
| C7-C6-C16 | 115.1 |
| C6-C7-C8 | 115.5 |
| C7-C8-C9 | 113.0 |
| C8-C9-C10 | 114.5 |
| C9-C10-N11 | 111.7 |